**Enthalpies of isomers of C11H11N5O3S, computed (gas phase, 298.15 K, machine-learned potential, ±0.3 kcal/mol)**

| isomer | ΔH relative to the lowest isomer listed (kcal/mol) |
| --- | --- |
| CS(=O)(=O)c1cnc(/C=C(\NO)c2ccccn2)nn1 | 0.0 |
| CS(=O)(=O)c1cnc(/C=C(/NO)c2ccccn2)nn1 | 5.0 |